## Calculated tautomeric equilibria (isolated molecules, 298.15 K, from a machine-learned potential, ±1.4 kJ/mol)

tautomer A     tautomer B     ΔH (A to B) (kJ/mol)  ΔG (A to B) (kJ/mol)
CSC(S)=CP(C)C  CSC(=S)CP(C)C  -43                   -38
CSC=CS         CSCC=S         8                     9
FC(F)(F)C=CS   FC(F)(F)CC=S   3                     3